Distorted molecules, computed positions (Å) and forces (kcal/mol/Å, ±0.2). Atoms in the order of the SMILES, hydrogens last

O=C(O)N(CCl)B(O)O:

Energy above the relaxed shape: 3.4 kcal/mol

atom x y z Fx Fy Fz
O1 -2.045 0.373 -0.925 24.6 4.2 -0.2
C2 -0.837 0.589 -0.958 -7.0 -12.7 21.3
O3 -0.257 1.295 -1.909 -7.1 12.3 -22.5
N4 0.092 0.157 -0.010 -28.8 -1.8 -5.0
C5 1.480 0.375 -0.194 11.1 -21.2 2.0
Cl6 2.222 -0.838 -1.363 -4.9 7.0 11.6
B7 -0.367 -0.648 1.114 -26.2 -19.4 17.3
O8 0.596 -1.088 1.980 -13.4 -15.5 21.8
O9 -1.691 -0.976 1.324 18.4 11.6 -11.9
H10 -0.971 1.553 -2.521 9.8 -2.7 6.7
H11 1.669 1.306 -0.658 5.2 19.4 -5.5
H12 1.986 0.255 0.771 -2.3 0.1 -13.1
H13 0.236 -1.646 2.720 10.0 22.9 -31.3
H14 -2.259 -0.609 0.614 10.8 -4.2 8.7

COCN(C(=O)O)N(C)C:

Energy above the relaxed shape: 118.2 kcal/mol

atom x y z Fx Fy Fz
C1 1.222 1.698 1.792 -100.0 72.6 -215.9
O2 0.081 1.007 2.061 -73.6 -82.4 -45.4
C3 -0.933 0.818 0.698 219.1 208.0 -60.7
N4 -0.207 0.358 -0.437 -3.0 -66.1 -35.6
C5 0.282 1.122 -1.513 25.3 190.8 105.4
O6 0.492 2.415 -1.263 -37.7 -129.8 -35.0
O7 0.707 0.582 -2.582 2.6 -88.4 -15.1
N8 -0.112 -1.087 -0.800 24.6 31.8 25.5
C9 0.793 -1.768 0.171 -51.3 51.5 72.4
C10 -1.408 -1.654 -0.881 -110.4 143.0 39.0
H11 1.811 1.697 2.524 105.6 0.3 142.7
H12 0.710 2.705 1.558 50.2 -8.7 6.6
H13 1.873 1.471 0.785 -38.5 -2.3 49.8
H14 -1.175 1.954 0.396 7.6 -58.5 22.4
H15 -1.629 0.328 1.062 -144.7 -114.5 71.8
H16 0.655 -0.450 -2.372 -4.1 49.9 -10.2
H17 0.273 -1.750 1.294 30.5 3.7 -60.9
H18 1.754 -1.237 0.244 -10.8 -9.5 -5.3
H19 0.838 -2.778 -0.067 11.0 -39.1 -16.7
H20 -2.066 -1.518 0.195 40.8 -13.4 -62.8
H21 -1.428 -2.603 -1.143 6.5 -103.6 -24.5
H22 -2.125 -1.044 -1.723 50.4 -35.6 52.3

N#Cc1ccc(CSC(=O)C[C@H]2CO2)cc1:

Energy above the relaxed shape: 3.5 kcal/mol

atom x y z Fx Fy Fz
N1 -0.800 6.116 -2.152 -0.3 0.5 -0.3
C2 -0.396 5.120 -1.721 0.2 -0.3 0.5
C3 0.110 3.890 -1.184 0.0 -0.5 -0.8
C4 0.659 3.864 0.098 0.3 0.9 0.9
C5 1.156 2.674 0.606 -0.5 0.1 -0.7
C6 1.110 1.502 -0.150 -0.6 1.1 0.7
C7 1.641 0.219 0.414 -21.2 53.3 59.7
S8 0.428 -0.643 1.454 -0.9 -0.1 1.8
C9 -0.403 -1.595 0.216 0.5 0.2 -0.1
O10 -0.099 -1.585 -0.953 0.2 0.3 -0.2
C11 -1.516 -2.453 0.769 0.1 -0.2 -0.3
C12 -1.255 -3.900 0.440 0.1 0.1 -0.4
C13 -0.575 -4.770 1.396 0.2 0.6 0.8
O14 -1.993 -4.842 1.207 -0.4 -0.2 0.2
C15 0.555 1.536 -1.431 0.5 0.9 0.7
C16 0.059 2.724 -1.949 0.0 -0.4 0.0
H17 0.697 4.772 0.683 0.0 -0.4 -0.3
H18 1.583 2.653 1.599 0.2 0.1 0.4
H19 1.900 -0.421 -0.309 22.5 -55.8 -62.9
H20 2.498 0.398 1.061 -0.6 0.8 0.7
H21 -1.611 -2.332 1.847 -0.1 0.1 0.4
H22 -2.446 -2.129 0.299 -0.3 0.1 0.0
H23 -1.180 -4.132 -0.615 0.0 0.1 0.0
H24 -0.024 -5.629 1.041 0.2 -0.3 -0.2
H25 -0.264 -4.360 2.349 -0.2 -0.2 -0.4
H26 0.510 0.628 -2.013 -0.1 -0.5 -0.3
H27 -0.366 2.754 -2.942 0.0 0.0 0.1

CN(Cc1ccccc1)C(=O)CC(F)F:

Energy above the relaxed shape: 155.2 kcal/mol

atom x y z Fx Fy Fz
C1 1.398 1.240 -0.832 -5.2 11.6 -91.6
N2 0.255 0.344 -0.984 -50.7 97.4 -21.5
C3 0.334 -0.995 -1.010 5.4 -168.1 71.1
C4 0.613 -1.625 0.444 -34.2 48.1 12.0
C5 1.867 -1.785 0.878 45.3 -47.9 100.3
C6 2.197 -2.173 2.304 -212.2 61.9 -84.8
C7 1.038 -2.159 3.117 64.6 -35.4 78.9
C8 -0.287 -1.764 2.766 171.2 -39.8 -44.1
C9 -0.415 -1.598 1.472 33.8 18.8 -80.1
C10 -0.943 0.848 -1.177 -197.3 -54.2 -3.2
O11 -2.227 0.005 -1.153 157.1 77.7 -1.5
C12 -1.370 2.319 -1.361 -17.0 -42.7 87.0
C13 -2.845 2.438 -2.014 71.5 58.0 279.1
F14 -2.668 2.080 -3.134 -18.3 -38.7 -200.4
F15 -3.004 3.861 -1.782 -20.4 -31.6 -34.2
H16 2.041 1.152 -1.781 -10.3 -8.1 35.1
H17 1.872 0.901 0.023 31.8 2.6 38.4
H18 1.098 2.313 -0.923 -0.2 -25.3 22.4
H19 -0.559 -1.647 -1.285 17.0 47.6 -10.8
H20 1.195 -1.369 -1.504 17.9 1.6 -26.3
H21 2.746 -1.892 0.351 32.8 9.2 -49.7
H22 3.096 -2.439 2.556 108.5 -32.4 36.9
H23 1.260 -2.573 4.200 -17.5 25.0 -45.5
H24 -0.983 -1.825 3.421 -105.7 1.8 92.0
H25 -1.275 -1.200 1.161 -84.5 22.5 -36.6
H26 -0.759 2.771 -2.055 36.4 34.3 -29.2
H27 -1.245 2.758 -0.263 -11.6 -8.6 -56.8
H28 -3.492 1.871 -1.297 -8.3 14.9 -37.1

C#CCC[C@H](CC#N)CC=O:

Energy above the relaxed shape: 12.8 kcal/mol

atom x y z Fx Fy Fz
C1 -2.533 -1.934 1.445 -11.0 -10.8 -9.9
C2 -1.851 -0.943 1.589 -28.7 -31.9 0.6
C3 -1.061 0.208 1.831 77.9 -9.0 42.5
C4 0.427 0.028 1.208 -60.6 -21.7 40.3
C5 0.385 -0.308 -0.243 31.2 -42.2 1.8
C6 1.875 -0.441 -0.694 -53.2 -14.0 -25.3
C7 1.933 -0.823 -2.091 7.7 -30.4 -57.5
N8 1.964 -1.215 -3.201 -3.1 20.6 47.1
C9 -0.427 0.585 -1.111 10.0 7.8 -15.8
C10 -0.045 2.029 -1.149 20.5 17.2 21.7
O11 0.899 2.545 -0.557 -21.0 -17.3 -15.3
H12 -3.189 -2.781 1.223 17.5 19.5 7.3
H13 -1.468 1.067 1.415 -21.9 36.4 -16.2
H14 -0.942 0.394 2.961 -5.1 -6.8 -38.1
H15 0.892 -0.760 1.817 0.7 2.0 -10.6
H16 0.934 0.922 1.389 20.3 34.2 5.1
H17 -0.023 -1.329 -0.340 -2.3 8.6 0.3
H18 2.314 0.484 -0.610 29.1 49.0 10.1
H19 2.375 -1.165 -0.113 13.4 -17.9 16.7
H20 -0.371 0.223 -2.145 -3.0 1.6 -0.4
H21 -1.465 0.529 -0.841 -15.4 0.2 2.2
H22 -0.719 2.660 -1.731 -3.1 4.8 -6.5

CO/C=C/C=C\COC:

Energy above the relaxed shape: 107.4 kcal/mol

atom x y z Fx Fy Fz
C1 0.803 0.148 -3.188 94.9 171.8 -84.8
O2 0.431 1.577 -2.819 28.0 -63.2 -69.1
C3 -0.147 1.678 -1.680 -19.8 -22.4 36.3
C4 -0.422 0.792 -0.727 72.3 -79.3 -124.4
C5 -0.965 1.087 0.419 -78.8 -23.6 190.4
C6 -1.231 0.170 1.490 -46.4 173.1 -36.3
C7 -1.006 -1.214 1.575 -190.1 21.7 -210.9
O8 -0.344 -1.525 2.506 296.8 -71.3 273.4
C9 1.093 -1.006 2.435 8.5 -80.3 -83.0
H10 1.270 0.327 -4.257 -13.3 -7.5 49.8
H11 0.065 -0.429 -3.390 -119.2 -84.4 -4.7
H12 1.547 -0.114 -2.556 43.5 -31.8 46.6
H13 -0.634 2.550 -1.539 -19.6 80.3 6.1
H14 -0.179 -0.253 -0.937 3.7 3.8 5.7
H15 -1.245 2.099 0.675 1.1 5.7 -6.0
H16 -1.766 0.733 2.349 24.4 -32.0 -25.5
H17 -0.665 -1.536 0.597 4.9 -17.3 -17.6
H18 -1.937 -1.744 1.851 -16.4 5.6 -29.8
H19 1.740 -1.365 3.220 -15.2 0.6 13.7
H20 1.215 0.017 2.189 -13.5 26.3 9.0
H21 1.681 -1.521 1.387 -45.8 24.2 61.2